Geometry, calculated (gas phase, Å, at the energy minimum):

11
C5H4N2
H 0.689 -1.766 -0.145
H -1.482 -0.858 -0.825
H -0.948 -1.060 1.611
C 0.556 -0.709 0.020
N 2.701 0.713 -0.309
C 1.742 0.083 -0.168
C -0.449 -0.283 1.055
H -0.236 0.628 1.592
C -0.792 -0.145 -0.402
C -0.859 1.169 -0.983
N -0.922 2.228 -1.445
SMILES: N#C[C@H]1C[C@H]1C#N

13
C5H5NO2
C -0.257 -0.415 0.082
H -0.937 0.678 1.879
N -2.531 2.148 -0.872
C -1.517 1.676 -0.576
C -0.101 0.570 1.207
C 0.968 -1.125 -0.354
H 1.550 -2.769 -1.009
H -1.188 -0.948 -0.013
H 0.886 0.664 1.631
O 2.072 -0.644 -0.357
C -0.266 1.078 -0.192
H 0.614 1.469 -0.679
O 0.705 -2.381 -0.746
SMILES: N#C[C@H]1C[C@@H]1C(=O)O

14
C5H6N2O
C 1.106 0.331 -0.364
H 0.400 -1.619 0.397
N 2.297 0.147 0.267
H 2.374 -0.485 1.041
C 0.061 -0.691 -0.039
H -1.156 0.020 -1.701
C -1.153 -0.715 -0.911
N -1.679 2.337 0.958
H -1.758 -0.817 1.218
H -1.616 -1.666 -1.118
H 2.977 0.880 0.181
C -1.276 -0.184 0.488
C -1.481 1.222 0.723
O 0.904 1.240 -1.141
SMILES: N#C[C@H]1C[C@H]1C(N)=O

14
C5H6N2O
N 0.773 2.596 2.284
H 0.593 -0.641 1.101
O -1.272 -0.487 -1.627
N -1.212 -2.113 -0.056
H -0.678 1.692 -0.455
H 2.233 0.667 -0.254
H -1.952 -2.615 -0.511
C -0.815 -0.933 -0.591
H 1.100 0.553 -1.702
C 0.145 1.303 0.124
C 0.245 -0.211 0.173
C 0.487 2.030 1.316
H -0.874 -2.432 0.830
C 1.226 0.591 -0.632
SMILES: N#C[C@H]1C[C@@H]1C(N)=O

14
C5H7NO
C 0.406 -1.538 -0.861
O 1.732 1.394 -0.416
N 1.356 -2.190 -0.970
C -0.729 -0.667 -0.717
H -1.063 1.475 -0.378
H 2.001 0.634 -0.938
H -0.882 -1.012 1.467
C -1.333 -0.462 0.654
H 0.763 1.747 1.311
H 1.238 0.064 1.098
H -2.406 -0.362 0.699
C 0.839 0.942 0.583
C -0.527 0.632 0.035
H -1.394 -0.657 -1.567
SMILES: N#C[C@H]1C[C@H]1CO

23
C11H11N
C -0.727 -0.681 -0.813
H 0.952 -2.352 0.495
C -3.137 -0.280 0.097
C 1.417 -1.396 0.286
C -1.970 1.953 -0.187
C 2.622 1.040 -0.263
H -3.454 -0.163 -0.929
H -1.014 -0.004 -1.619
C 1.314 0.802 -0.675
C -2.280 0.836 0.663
H -1.438 -1.102 1.221
C -1.686 -0.521 0.342
H 3.087 1.990 -0.485
H 4.345 0.246 0.743
C 0.699 -0.420 -0.405
C 3.328 0.061 0.426
H -0.819 -1.698 -1.201
N -1.716 2.835 -0.892
H -2.412 1.091 1.703
H 0.766 1.569 -1.206
H 3.266 -1.928 1.233
H -3.864 -0.718 0.762
C 2.722 -1.160 0.701
SMILES: N#C[C@H]1C[C@H]1Cc1ccccc1